## Conformers, computed (gas phase, atoms numbered as in the SMILES, hydrogens last, ±0.4 kJ/mol)

### CC(=O)c1cc(N(CO)c2ccc(/C=N\O)o2)ccc1C

conformer: shape | relative energy (kJ/mol)
- 1: C1-C2-C4-C5 4°; C5-C6-N7-C8 -151°; C6-N7-C8-O9 -80°; N7-C8-O9-H28 -75°; C6-N7-C10-C11 6° | 0.0
- 2: C1-C2-C4-C5 -13°; C5-C6-N7-C8 104°; C6-N7-C8-O9 -79°; N7-C8-O9-H28 -75°; C6-N7-C10-C11 -26° | 3.1
- 3: C1-C2-C4-C5 7°; C5-C6-N7-C8 -64°; C6-N7-C8-O9 -74°; N7-C8-O9-H28 68°; C6-N7-C10-C11 128° | 3.9
- 4: C1-C2-C4-C5 3°; C5-C6-N7-C8 -147°; C6-N7-C8-O9 -84°; N7-C8-O9-H28 -65°; C6-N7-C10-C11 174° | 5.0
- 5: C1-C2-C4-C5 -147°; C5-C6-N7-C8 -115°; C6-N7-C8-O9 81°; N7-C8-O9-H28 71°; C6-N7-C10-C11 28° | 14.3

### C[Si](C)(C)/C=C/C=C\C=C/CC#N

- 1: C1-Si2-C5-C6 135°; C5-C6-C7-C8 -172°; C7-C8-C9-C10 56°; C9-C10-C11-C12 -120° | 0.0
- 2: C1-Si2-C5-C6 -120°; C5-C6-C7-C8 -179°; C7-C8-C9-C10 180°; C9-C10-C11-C12 -117° | 0.9
- 3: C1-Si2-C5-C6 -60°; C5-C6-C7-C8 -179°; C7-C8-C9-C10 -179°; C9-C10-C11-C12 -121° | 5.8
- 4: C1-Si2-C5-C6 -123°; C5-C6-C7-C8 -174°; C7-C8-C9-C10 53°; C9-C10-C11-C12 132° | 5.8

### CS(=O)(=O)[C@H](Cc1nnc(C(F)(F)F)o1)c1cnc([N+](=O)[O-])nc1

- 1: C1-S2-C5-C6 -178°; S2-C5-C6-C7 166°; C5-C6-C7-N8 -10°; N9-C10-C11-F12 -122°; S2-C5-C16-C17 -120° | 0.0
- 2: C1-S2-C5-C6 -177°; S2-C5-C6-C7 -178°; C5-C6-C7-N8 116°; N9-C10-C11-F12 -121°; S2-C5-C16-C17 66° | 6.5
- 3: C1-S2-C5-C6 -177°; S2-C5-C6-C7 -180°; C5-C6-C7-N8 123°; N9-C10-C11-F12 -2°; S2-C5-C16-C17 -115° | 6.5
- 4: C1-S2-C5-C6 -168°; S2-C5-C6-C7 81°; C5-C6-C7-N8 42°; N9-C10-C11-F12 -120°; S2-C5-C16-C17 69° | 8.3
- 5: C1-S2-C5-C6 72°; S2-C5-C6-C7 167°; C5-C6-C7-N8 -10°; N9-C10-C11-F12 1°; S2-C5-C16-C17 -73° | 11.3

### CS(=O)(=O)CC(C=O)C=O

- 1: C1-S2-C5-C6 109°; S2-C5-C6-C7 61°; C5-C6-C7-O8 -174°; C5-C6-C9-O10 -21° | 0.0
- 2: C1-S2-C5-C6 -178°; S2-C5-C6-C7 -76°; C5-C6-C7-O8 176°; C5-C6-C9-O10 -6° | 0.6
- 3: C1-S2-C5-C6 89°; S2-C5-C6-C7 150°; C5-C6-C7-O8 125°; C5-C6-C9-O10 0° | 2.5
- 4: C1-S2-C5-C6 -76°; S2-C5-C6-C7 166°; C5-C6-C7-O8 -7°; C5-C6-C9-O10 173° | 4.6
- 5: C1-S2-C5-C6 109°; S2-C5-C6-C7 -64°; C5-C6-C7-O8 -29°; C5-C6-C9-O10 -130° | 7.7

### c1ncc(CC[C@H]2CO[C@@H]3CCCS[C@@H]3C2)cn1

- 1: C3-C4-C5-C6 -95°; C4-C5-C6-C7 177°; C5-C6-C7-C8 69°; C6 on C7 axial; C11 on C10 axial; S14 on C15 equatorial; O9 on C10 equatorial; C16 on C15 axial | 0.0
- 2: C3-C4-C5-C6 -126°; C4-C5-C6-C7 81°; C5-C6-C7-C8 178°; C6 on C7 axial; C11 on C10 axial; S14 on C15 equatorial; O9 on C10 equatorial; C16 on C15 axial | 3.7
- 3: C3-C4-C5-C6 91°; C4-C5-C6-C7 -65°; C5-C6-C7-C8 169° | 4.0
- 4: C3-C4-C5-C6 -88°; C4-C5-C6-C7 -177°; C5-C6-C7-C8 173° | 7.2
- 5: C3-C4-C5-C6 -91°; C4-C5-C6-C7 -176°; C5-C6-C7-C8 174° | 7.3

### COCO/C=C/c1ccc(C#N)cc1

- 1: C1-O2-C3-O4 -65°; O2-C3-O4-C5 -71°; C3-O4-C5-C6 10°; C5-C6-C7-C8 23° | 0.0
- 2: C1-O2-C3-O4 -66°; O2-C3-O4-C5 -64°; C3-O4-C5-C6 178°; C5-C6-C7-C8 -165° | 1.1
- 3: C1-O2-C3-O4 -69°; O2-C3-O4-C5 -178°; C3-O4-C5-C6 0°; C5-C6-C7-C8 -18° | 8.0
- 4: C1-O2-C3-O4 -69°; O2-C3-O4-C5 98°; C3-O4-C5-C6 -175°; C5-C6-C7-C8 -21° | 10.1
- 5: C1-O2-C3-O4 -177°; O2-C3-O4-C5 -75°; C3-O4-C5-C6 11°; C5-C6-C7-C8 -158° | 13.6